**Isomers (calculated, isolated molecules, 298.15 K)**

C17H29N3O3S (±1.4 kJ/mol)

isomer	enthalpy above the lowest of these (kJ/mol)
CC(C)(CCCO)[C@]12CS[C@H]1O[C@@H](N[C@@H](CN)c1cc[nH]c1O)C2	0
CC(C)(CCCO)[C@]12CS[C@H]1O[C@H](N[C@@H](CN)c1cc[nH]c1O)C2	3
CC(C)(CCCO)[C@]12CS[C@H]1O[C@@H](N[C@H](CN)c1cc[nH]c1O)C2	7

C12H14BrN3O5 (±1.3 kJ/mol)

isomer	enthalpy above the lowest of these (kJ/mol)
COC(=O)c1ccnn1C(=O)[C@]1(Br)CCN1[C@H](C)C(=O)O	0
COC(=O)c1ccnn1C(=O)[C@]1(Br)CCN1[C@@H](C)C(=O)O	5

C3H4N4O (±0.8 kJ/mol)

isomer	enthalpy above the lowest of these (kJ/mol)
O/N=C\c1cnn[nH]1	0
O/N=C/c1cnn[nH]1	5

C7H10NO2P (±2 kJ/mol)

isomer	enthalpy above the lowest of these (kJ/mol)
CP(C)[C@H]1C(=O)OC[C@@H]1C#N	0
CC(=O)N[P@H]Cc1ccco1	1
CP(C)C(=O)CCC(=O)C#N	70
CP(C)/C=C/C(=O)OCC#N	75